## Calculated vibrations (gas phase, harmonic)

### C[P@](C/N=N/c1ccccc1)[C@@H]1C[C@@H](F)[C@@H](N)[C@@H](S(N)(=O)=O)NO1, C13H21FN5O3PS

Frequencies (harmonic, cm-1): 6, 13, 21, 40, 62, 75, 85, 104, 112, 131, 142, 146, 169, 178, 201, 213, 238, 249, 259, 281, 287, 318, 326, 328, 338, 363, 388, 407, 415, 419, 431, 458, 464, 478, 497, 527, 552, 588, 622, 650, 658, 696, 702, 706, 721, 756, 782, 785, 827, 849, 855, 860, 885, 897, 902, 911, 917, 925, 948, 953, 981, 997, 1001, 1013, 1017, 1040, 1051, 1055, 1063, 1097, 1105, 1114, 1148, 1159, 1167, 1174, 1180, 1194, 1197, 1203, 1224, 1253, 1257, 1272, 1289, 1322, 1326, 1332, 1337, 1345, 1357, 1372, 1392, 1402, 1417, 1444, 1462, 1471, 1477, 1478, 1488, 1508, 1518, 1559, 1623, 1638, 1645, 1647, 3020, 3027, 3036, 3043, 3062, 3070, 3078, 3104, 3110, 3124, 3129, 3185, 3191, 3200, 3211, 3219, 3427, 3487, 3498, 3585, 3593
Zero-point energy: 9.753 eV
Entropy at 298.15 K (vibrations below 60 cm^-1 counted as 60): 684.0 J/(mol K)
Rotational constants (GHz): 0.237, 0.147, 0.114

### C[P@](C/N=N\c1ccccc1)[C@@H]1C[C@H](F)[C@H](N)[C@@H](S(N)(=O)=O)NO1, C13H21FN5O3PS

Frequencies (harmonic, cm-1): 16, 32, 40, 57, 64, 68, 74, 89, 97, 118, 133, 164, 180, 190, 197, 198, 242, 250, 258, 273, 283, 288, 300, 328, 339, 358, 364, 369, 408, 411, 442, 456, 472, 491, 507, 556, 581, 599, 624, 628, 647, 662, 706, 711, 731, 738, 761, 769, 795, 813, 851, 856, 861, 867, 893, 896, 907, 917, 931, 938, 974, 986, 996, 996, 1008, 1017, 1037, 1045, 1070, 1084, 1096, 1099, 1123, 1141, 1164, 1170, 1171, 1184, 1190, 1201, 1210, 1220, 1264, 1272, 1284, 1313, 1321, 1325, 1331, 1351, 1362, 1373, 1383, 1404, 1421, 1432, 1440, 1471, 1480, 1480, 1493, 1498, 1518, 1574, 1591, 1629, 1641, 1658, 3038, 3044, 3053, 3062, 3066, 3082, 3098, 3109, 3109, 3125, 3135, 3179, 3189, 3200, 3207, 3216, 3493, 3497, 3535, 3587, 3650
Zero-point energy: 9.730 eV
Entropy at 298.15 K (vibrations below 60 cm^-1 counted as 60): 689.7 J/(mol K)
Rotational constants (GHz): 0.278, 0.177, 0.122